Calculated positions (Å) and forces (eV/Å, ±0.009), one bond to hydrogen stretched or pressed. Atoms in the order of the SMILES, hydrogens last

| molecule | bond | relaxed length (Å) | length (Å) | force on H, away from its neighbour (eV/Å) | energy above the relaxed shape (eV) |
| --- | --- | --- | --- | --- | --- |
| C[S@@](=O)/C=C/C(=O)C[Si](C)(C)C | C11–H25 | 1.091 | 1.202 | -2.639 | 0.161 |

# C[S@@](=O)/C=C/C(=O)C[Si](C)(C)C

{"atoms": ["C", "S", "O", "C", "C", "C", "O", "C", "Si", "C", "C", "C", "H", "H", "H", "H", "H", "H", "H", "H", "H", "H", "H", "H", "H", "H", "H", "H"],
 "positions": [[-4.097, -1.045, -2.786], [-3.016, 0.356, -2.455], [-3.566, 1.068, -1.281], [-1.645, -0.614, -1.9], [-1.18, -0.448, -0.663], [0.01, -1.218, -0.186], [0.599, -1.981, -0.931], [0.455, -0.951, 1.21], [1.71, 0.477, 1.26], [3.223, -0.057, 0.317], [0.957, 1.997, 0.482], [2.115, 0.802, 3.051], [-5.035, -0.636, -3.152], [-4.25, -1.586, -1.856], [-3.64, -1.679, -3.543], [-1.173, -1.28, -2.613], [-1.679, 0.246, 0.003], [0.958, -1.834, 1.603], [-0.391, -0.691, 1.849], [2.958, -0.387, -0.688], [3.939, 0.761, 0.23], [3.723, -0.889, 0.815], [0.716, 1.835, -0.57], [0.042, 2.302, 0.99], [1.729, 2.916, 0.54], [2.88, 1.575, 3.138], [2.492, -0.096, 3.54], [1.236, 1.141, 3.601]],
 "forces": [[0.013, 0.0, -0.006], [-0.003, -0.005, -0.021], [-0.003, 0.007, 0.013], [-0.004, -0.001, 0.002], [0.005, -0.001, 0.007], [-0.002, -0.008, -0.032], [0.001, -0.002, 0.007], [-0.019, 0.016, 0.007], [0.069, 0.066, 0.024], [0.008, -0.013, -0.029], [1.561, 1.79, 0.109], [-0.016, 0.0, 0.002], [-0.007, 0.008, -0.005], [0.001, -0.006, 0.011], [-0.003, -0.002, 0.002], [0.0, 0.003, 0.005], [-0.005, -0.001, -0.002], [0.005, -0.003, 0.002], [0.004, 0.001, 0.003], [0.005, 0.005, 0.016], [-0.006, 0.004, 0.006], [-0.008, -0.003, -0.001], [0.062, 0.079, -0.007], [0.035, 0.085, 0.018], [-1.704, -2.011, -0.131], [-0.002, 0.006, -0.004], [0.002, -0.008, 0.005], [0.008, -0.007, -0.005]]}